Calculated conformers (isolated molecules, atoms numbered as in the SMILES, hydrogens last, ±0.1 kcal/mol)

COCCOC(=O)OCC1CCC1:

{"conformer": "1", "shape": "C1-O2-C3-C4 177°; O2-C3-C4-O5 -68°; C3-C4-O5-C6 -80°; C4-O5-C6-O7 -1°; O5-C6-O8-C9 -180°", "relative_energy_kcal_per_mol": 0.00}
{"conformer": "2", "shape": "C1-O2-C3-C4 -177°; O2-C3-C4-O5 68°; C3-C4-O5-C6 80°; C4-O5-C6-O7 0°; O5-C6-O8-C9 179°", "relative_energy_kcal_per_mol": 0.00}
{"conformer": "3", "shape": "C1-O2-C3-C4 -76°; O2-C3-C4-O5 -62°; C3-C4-O5-C6 97°; C4-O5-C6-O7 9°; O5-C6-O8-C9 -180°", "relative_energy_kcal_per_mol": 0.08}
{"conformer": "4", "shape": "C1-O2-C3-C4 175°; O2-C3-C4-O5 -72°; C3-C4-O5-C6 172°; C4-O5-C6-O7 0°; O5-C6-O8-C9 178°", "relative_energy_kcal_per_mol": 0.13}
{"conformer": "5", "shape": "C1-O2-C3-C4 176°; O2-C3-C4-O5 175°; C3-C4-O5-C6 83°; C4-O5-C6-O7 -1°; O5-C6-O8-C9 179°", "relative_energy_kcal_per_mol": 0.32}

Cc1ccc(/N=C/C=C/S(C)(=O)=O)cc1:

{"conformer": "1", "shape": "C4-C5-N6-C7 -144°; N6-C7-C8-C9 -179°; C8-C9-S10-C11 -112°", "relative_energy_kcal_per_mol": 0.00}
{"conformer": "2", "shape": "C4-C5-N6-C7 -142°; N6-C7-C8-C9 180°; C8-C9-S10-C11 113°", "relative_energy_kcal_per_mol": 0.05}
{"conformer": "3", "shape": "C4-C5-N6-C7 39°; N6-C7-C8-C9 9°; C8-C9-S10-C11 115°", "relative_energy_kcal_per_mol": 1.48}
{"conformer": "4", "shape": "C4-C5-N6-C7 40°; N6-C7-C8-C9 8°; C8-C9-S10-C11 116°", "relative_energy_kcal_per_mol": 1.49}

Cc1ccc(/N=C\C=C\S(C)(=O)=O)cc1:

{"conformer": "1", "shape": "C4-C5-N6-C7 -126°; N6-C7-C8-C9 -177°; C8-C9-S10-C11 111°", "relative_energy_kcal_per_mol": 0.00}
{"conformer": "2", "shape": "C4-C5-N6-C7 57°; N6-C7-C8-C9 -176°; C8-C9-S10-C11 114°", "relative_energy_kcal_per_mol": 0.00}
{"conformer": "3", "shape": "C4-C5-N6-C7 126°; N6-C7-C8-C9 175°; C8-C9-S10-C11 114°", "relative_energy_kcal_per_mol": 0.18}
{"conformer": "4", "shape": "C4-C5-N6-C7 126°; N6-C7-C8-C9 174°; C8-C9-S10-C11 114°", "relative_energy_kcal_per_mol": 0.21}
{"conformer": "5", "shape": "C4-C5-N6-C7 70°; N6-C7-C8-C9 33°; C8-C9-S10-C11 115°", "relative_energy_kcal_per_mol": 2.35}

CN(C)C/C=C/c1cccc([N+](=O)[O-])c1:

{"conformer": "1", "shape": "C1-N2-C4-C5 -169°; N2-C4-C5-C6 -126°; C5-C6-C7-C8 -2°; C10-C11-N12-O13 -179°", "relative_energy_kcal_per_mol": 0.00}
{"conformer": "2", "shape": "C1-N2-C4-C5 -67°; N2-C4-C5-C6 127°; C5-C6-C7-C8 -15°; C10-C11-N12-O13 -179°", "relative_energy_kcal_per_mol": 0.01}
{"conformer": "3", "shape": "C1-N2-C4-C5 -68°; N2-C4-C5-C6 126°; C5-C6-C7-C8 167°; C10-C11-N12-O13 -2°", "relative_energy_kcal_per_mol": 0.01}
{"conformer": "4", "shape": "C1-N2-C4-C5 76°; N2-C4-C5-C6 15°; C5-C6-C7-C8 -11°; C10-C11-N12-O13 0°", "relative_energy_kcal_per_mol": 0.74}
{"conformer": "5", "shape": "C1-N2-C4-C5 65°; N2-C4-C5-C6 115°; C5-C6-C7-C8 170°; C10-C11-N12-O13 -2°", "relative_energy_kcal_per_mol": 1.46}

CN(C)C/C=C\c1cccc([N+](=O)[O-])c1:

{"conformer": "1", "shape": "C1-N2-C4-C5 61°; N2-C4-C5-C6 90°; C5-C6-C7-C8 -34°; C10-C11-N12-O13 1°", "relative_energy_kcal_per_mol": 0.00}
{"conformer": "2", "shape": "C1-N2-C4-C5 -168°; N2-C4-C5-C6 -130°; C5-C6-C7-C8 -135°; C10-C11-N12-O13 1°", "relative_energy_kcal_per_mol": 0.95}
{"conformer": "3", "shape": "C1-N2-C4-C5 69°; N2-C4-C5-C6 -132°; C5-C6-C7-C8 50°; C10-C11-N12-O13 -1°", "relative_energy_kcal_per_mol": 1.44}
{"conformer": "4", "shape": "C1-N2-C4-C5 -67°; N2-C4-C5-C6 -48°; C5-C6-C7-C8 157°; C10-C11-N12-O13 -178°", "relative_energy_kcal_per_mol": 1.58}

CC(=O)OCNC(=O)NCN:

{"conformer": "1", "shape": "C1-C2-O4-C5 179°; C2-O4-C5-N6 68°; O4-C5-N6-C7 82°; C5-N6-C7-O8 12°; N6-C7-N9-C10 -169°", "relative_energy_kcal_per_mol": 0.00}
{"conformer": "2", "shape": "C1-C2-O4-C5 179°; C2-O4-C5-N6 -173°; O4-C5-N6-C7 -78°; C5-N6-C7-O8 -169°; N6-C7-N9-C10 176°", "relative_energy_kcal_per_mol": 1.02}
{"conformer": "3", "shape": "C1-C2-O4-C5 -177°; C2-O4-C5-N6 178°; O4-C5-N6-C7 -94°; C5-N6-C7-O8 -4°; N6-C7-N9-C10 -29°; hydrogen bond N6-H···N11 2.09 Å", "relative_energy_kcal_per_mol": 1.21}
{"conformer": "4", "shape": "C1-C2-O4-C5 -177°; C2-O4-C5-N6 75°; O4-C5-N6-C7 71°; C5-N6-C7-O8 179°; N6-C7-N9-C10 -176°", "relative_energy_kcal_per_mol": 1.51}
{"conformer": "5", "shape": "C1-C2-O4-C5 180°; C2-O4-C5-N6 67°; O4-C5-N6-C7 81°; C5-N6-C7-O8 12°; N6-C7-N9-C10 -19°", "relative_energy_kcal_per_mol": 1.89}